## Calculated vibrations (gas phase, harmonic)

### COc1ccc([C@H](O)CC(=O)CCN)cc1, C12H17NO3

Harmonic vibrations (cm^-1): 32, 37, 69, 95, 110, 141, 162, 170, 187, 234, 252, 274, 286, 313, 348, 379, 422, 430, 438, 470, 509, 522, 558, 606, 644, 682, 704, 753, 782, 800, 826, 831, 856, 899, 916, 934, 950, 964, 974, 992, 1031, 1063, 1082, 1095, 1106, 1129, 1149, 1183, 1184, 1205, 1213, 1215, 1224, 1251, 1282, 1285, 1328, 1345, 1347, 1348, 1381, 1402, 1414, 1448, 1477, 1478, 1481, 1506, 1506, 1511, 1518, 1554, 1628, 1662, 1664, 1754, 3022, 3035, 3042, 3054, 3057, 3089, 3102, 3118, 3126, 3157, 3192, 3206, 3208, 3223, 3484, 3501, 3583
Zero-point energy: 176.1 kcal/mol
Entropy at 298.15 K (vibrations below 60 cm^-1 counted as 60): 520.9 J/(mol K)
Rotational constants (GHz): 0.932, 0.307, 0.293

### CC(C)/C=C(/C(=O)O)C1CC1, C9H14O2

Harmonic vibrations (cm^-1): 42, 58, 79, 102, 136, 168, 211, 228, 256, 282, 352, 400, 418, 444, 488, 542, 610, 664, 742, 770, 809, 829, 867, 911, 937, 940, 949, 980, 986, 1042, 1062, 1083, 1127, 1132, 1136, 1164, 1199, 1204, 1226, 1241, 1324, 1358, 1366, 1386, 1401, 1418, 1450, 1473, 1494, 1496, 1509, 1516, 1518, 1693, 1787, 3029, 3031, 3082, 3103, 3113, 3115, 3118, 3144, 3152, 3155, 3156, 3231, 3247, 3780
Zero-point energy: 135.0 kcal/mol
Entropy at 298.15 K (vibrations below 60 cm^-1 counted as 60): 454.9 J/(mol K)
Rotational constants (GHz): 1.379, 0.805, 0.587

### NC[P@H]C(=O)O, C2H6NO2P

Harmonic vibrations (cm^-1): 94, 171, 228, 288, 357, 391, 440, 606, 668, 741, 790, 858, 881, 935, 971, 1057, 1129, 1186, 1280, 1362, 1478, 1504, 1652, 1797, 2454, 3035, 3110, 3306, 3502, 3590
Zero-point energy: 57.0 kcal/mol
Entropy at 298.15 K (vibrations below 60 cm^-1 counted as 60): 341.7 J/(mol K)
Rotational constants (GHz): 4.685, 2.238, 1.639